Enthalpies of isomers, calculated (gas phase, 298.15 K):

C9H14O3 (±0.2 kcal/mol):

isomer	ΔH relative to the lowest isomer listed (kcal/mol)
C=C(C)CC(=O)/C=C(\O)CCO	0.0
C=C(C)CC(=O)/C=C(/O)CCO	8.0

C7H10ClFN2O3S (±0.2 kcal/mol):

isomer	ΔH relative to the lowest isomer listed (kcal/mol)
CNC(=O)[C@]1(Cl)O[C@@H](F)SC[C@H]1C(N)=O	0.0
CNC(=O)[C@]1(Cl)O[C@H](F)SC[C@H]1C(N)=O	0.3
CNC(=O)[C@]1(Cl)O[C@H](F)SC[C@@H]1C(N)=O	1.2
CNC(=O)[C@]1(Cl)O[C@@H](F)SC[C@@H]1C(N)=O	1.8

C18H33NO (±0.3 kcal/mol):

isomer	ΔH relative to the lowest isomer listed (kcal/mol)
C1CCC(CO[C@]23CCCCC[C@H]2CCNCC3)CC1	0.0
C1CCC(CO[C@]23CCCCC[C@@H]2CCNCC3)CC1	2.8

C7H12FNO (±0.2 kcal/mol):

isomer	ΔH relative to the lowest isomer listed (kcal/mol)
NC[C@H]1CCC(=O)[C@H](F)C1	0.0
NC[C@H]1CCC(=O)[C@@H](F)C1	0.4

C6H12OS (±0.4 kcal/mol):

isomer	ΔH relative to the lowest isomer listed (kcal/mol)
OCC1CCSCC1	0.0
OCC[C@H]1CCCS1	1.5
C[C@H]1C[C@@H](C)OCS1	2.7
CCO[C@H]1CCCS1	4.9
CC[C@H]1OCCCS1	5.2
CC(C)[C@H]1CSCO1	6.2
CC[C@H]1CCOCS1	7.5
CO[C@H]1CCS[C@@H]1C	8.7

C7H15O4P (±0.2 kcal/mol):

isomer	ΔH relative to the lowest isomer listed (kcal/mol)
CC(C)C/C=C/COP(=O)(O)O	0.0
CC(C)C/C=C\COP(=O)(O)O	1.1

C9H8N2O2 (±0.6 kcal/mol):

isomer	ΔH relative to the lowest isomer listed (kcal/mol)
O=C(O)/C=C/C=N/c1ccncc1	0.0
N#CCC(=O)[C@H](O)c1ccncc1	2.2
N=C/C=C/c1ccc([N+](=O)[O-])cc1	64.8
C=C/C=N/c1ccc([N+](=O)[O-])cc1	69.0
O=[N+]([O-])/C=C/C=C/c1ccncc1	72.0
Nc1ccc(C=C=C[N+](=O)[O-])cc1	81.8
NC=C=Cc1ccc([N+](=O)[O-])cc1	82.2
O=[N+]([O-])C=C=CCc1ccncc1	91.6

C8H18FNOSi (±0.5 kcal/mol):

isomer	ΔH relative to the lowest isomer listed (kcal/mol)
CO/C(C[Si](C)(C)C)=N/CCF	0.0
CO/C(CCF)=N/C[Si](C)(C)C	5.1